Calculated geometry and vibrations (isolated molecules, Å, at the energy minimum):

C[C@]1(NO)CC[C@@H]2[C@H](OCS[C@@H]2S(C)(=O)=O)[C@H]1C(F)F, C11H19F2NO4S2:

Harmonic vibrations (cm^-1): 37, 51, 54, 91, 118, 141, 146, 162, 173, 180, 198, 211, 236, 244, 251, 261, 268, 283, 311, 322, 339, 356, 378, 393, 410, 430, 444, 464, 478, 504, 530, 565, 584, 590, 640, 702, 702, 731, 773, 800, 805, 845, 903, 913, 932, 948, 970, 976, 983, 1004, 1009, 1017, 1042, 1050, 1096, 1103, 1112, 1132, 1144, 1163, 1172, 1184, 1205, 1213, 1228, 1244, 1256, 1282, 1291, 1303, 1326, 1341, 1346, 1354, 1361, 1365, 1372, 1376, 1388, 1398, 1409, 1421, 1427, 1432, 1455, 1466, 1491, 1497, 1499, 1508, 1517, 1526, 3026, 3029, 3041, 3050, 3061, 3063, 3064, 3066, 3074, 3114, 3117, 3118, 3136, 3144, 3145, 3164, 3192, 3490, 3835
Zero-point energy: 197.7 kcal/mol
Entropy at 298.15 K (vibrations below 60 cm^-1 counted as 60): 597.4 J/(mol K)
Rotational constants (GHz): 0.480, 0.224, 0.184

39
C[C@]1(NO)CC[C@@H]2[C@H](OCS[C@@H]2S(C)(=O)=O)[C@H]1C(F)F C11H19F2NO4S2
H 0.809 2.045 -1.003
H -0.832 3.981 -0.226
O 0.141 -2.161 2.443
H 2.233 0.196 -0.287
H 0.333 -4.855 1.848
H 1.197 0.013 2.296
O 0.795 -0.407 -2.225
C 0.945 0.578 1.402
H -3.559 1.189 1.373
H -1.294 3.611 1.444
O -0.763 -2.779 0.219
O -3.093 1.998 1.152
H -0.781 1.446 2.357
C -0.745 1.777 -2.366
H -2.670 2.280 -0.717
N -2.353 1.611 -0.022
H 1.991 -4.203 1.864
F -1.221 3.060 -2.387
F -1.799 0.971 -2.643
C 1.657 -1.702 0.345
H 0.388 3.441 0.931
H -0.643 -0.599 -0.768
H 1.546 1.489 1.421
C -0.929 1.860 0.251
H 1.244 -2.053 -3.307
H -1.134 0.036 1.385
H 1.245 -4.718 0.312
C 1.072 -4.284 1.290
C -0.117 1.460 -1.018
C -0.650 3.318 0.617
C 0.259 -0.013 -0.961
H -0.029 1.677 -3.176
H -0.016 -2.289 -2.056
C 1.311 -0.217 0.131
C -0.532 0.944 1.424
C 0.925 -1.796 -2.300
H 2.493 -1.777 1.043
S 2.227 -2.449 -1.203
S 0.351 -2.680 1.121

C[C@]1(NO)CC[C@@H]2[C@H](OCS[C@@H]2S(C)(=O)=O)[C@@H]1C(F)F, C11H19F2NO4S2:

Harmonic vibrations (cm^-1): 42, 49, 66, 78, 105, 123, 145, 159, 184, 191, 198, 226, 233, 253, 260, 276, 293, 295, 322, 334, 343, 353, 361, 368, 381, 412, 433, 458, 506, 521, 538, 559, 571, 613, 678, 708, 712, 741, 752, 788, 812, 841, 891, 898, 912, 967, 972, 974, 977, 998, 1011, 1033, 1044, 1052, 1073, 1082, 1116, 1125, 1139, 1164, 1165, 1179, 1189, 1211, 1228, 1248, 1270, 1292, 1306, 1309, 1331, 1342, 1345, 1350, 1360, 1364, 1371, 1392, 1400, 1408, 1416, 1427, 1433, 1438, 1454, 1462, 1485, 1488, 1491, 1499, 1502, 1521, 3026, 3039, 3045, 3059, 3061, 3066, 3069, 3073, 3075, 3108, 3124, 3125, 3141, 3143, 3151, 3163, 3200, 3454, 3828
Zero-point energy: 197.8 kcal/mol
Entropy at 298.15 K (vibrations below 60 cm^-1 counted as 60): 597.7 J/(mol K)
Rotational constants (GHz): 0.472, 0.225, 0.179

39
C[C@]1(NO)CC[C@@H]2[C@H](OCS[C@@H]2S(C)(=O)=O)[C@@H]1C(F)F C11H19F2NO4S2
O 2.510 1.491 -2.281
H -0.295 2.362 0.825
C -1.962 -2.317 0.211
O -2.507 0.117 -1.778
H -4.889 1.309 0.508
H -4.914 -0.221 -0.427
H 1.877 1.355 1.470
H 4.134 -0.731 -0.557
H -2.230 -2.068 -0.816
H -2.268 -3.331 0.453
C -2.128 0.320 0.834
H -5.053 1.358 -1.265
H 2.366 -0.437 -2.218
S -2.876 0.971 -0.681
F 1.935 -0.765 2.428
C 1.473 -1.102 0.094
H -0.302 0.068 1.836
S -2.888 -1.239 1.341
H -0.309 -0.813 -1.067
C -4.619 0.821 -0.424
O -0.585 -2.221 0.411
C 1.598 1.412 0.419
H 3.951 0.129 0.972
H 1.772 1.970 -2.664
C 0.085 1.499 0.279
H 1.198 -2.480 1.752
C 3.702 0.153 -0.087
C -0.054 -0.965 -0.017
H 1.755 -1.880 -0.625
H 4.148 1.040 -0.532
H -2.407 1.054 1.593
O -2.587 2.376 -0.748
F 3.126 -2.244 1.348
C 1.881 -1.699 1.433
H 2.059 2.310 0.009
H -0.176 1.652 -0.767
C 2.193 0.205 -0.307
C -0.587 0.222 0.791
N 1.874 0.319 -1.749

C[C@]1(NO)CCC[C@H](SCc2nncc3ccnnc23)CC1, C15H21N5OS:

Harmonic vibrations (cm^-1): 18, 27, 30, 60, 77, 95, 118, 139, 148, 171, 184, 238, 248, 260, 280, 296, 303, 308, 327, 338, 366, 384, 400, 422, 436, 445, 452, 499, 513, 538, 547, 566, 575, 623, 670, 696, 706, 740, 754, 814, 835, 842, 845, 848, 862, 889, 896, 917, 934, 934, 962, 974, 985, 988, 998, 998, 1016, 1039, 1058, 1059, 1099, 1111, 1127, 1130, 1157, 1178, 1188, 1199, 1209, 1225, 1252, 1260, 1272, 1283, 1289, 1314, 1333, 1336, 1353, 1354, 1366, 1368, 1378, 1385, 1400, 1404, 1406, 1411, 1443, 1458, 1477, 1480, 1488, 1495, 1497, 1499, 1509, 1514, 1527, 1563, 1628, 1641, 3016, 3022, 3028, 3034, 3039, 3040, 3050, 3072, 3080, 3083, 3086, 3090, 3095, 3117, 3128, 3159, 3170, 3195, 3215, 3494, 3841
Zero-point energy: 224.1 kcal/mol
Entropy at 298.15 K (vibrations below 60 cm^-1 counted as 60): 609.7 J/(mol K)
Rotational constants (GHz): 0.681, 0.113, 0.107

43
C[C@]1(NO)CCC[C@H](SCc2nncc3ccnnc23)CC1 C15H21N5OS
C -1.461 -0.434 -2.214
H -0.383 2.044 -0.619
H 0.659 -0.737 -0.136
C -0.717 -5.214 -3.132
C -0.577 -1.573 -2.597
H -0.084 -6.065 -3.340
H -2.460 -0.568 -2.620
H 0.832 1.122 -1.488
H 2.300 3.002 4.752
H 1.804 3.766 1.640
H 2.247 1.393 0.756
H 1.928 -4.293 -3.335
C -0.015 0.070 0.157
H -1.035 0.501 -2.565
C -0.349 3.621 3.327
H 0.262 3.718 0.811
O 2.367 2.937 3.798
H 1.923 1.253 2.974
C 0.372 2.509 2.577
C 1.561 2.105 0.288
N 0.699 -1.311 -2.748
H 0.901 -0.131 2.081
C 0.468 1.368 -0.491
H -1.204 3.967 2.747
N 1.377 1.933 3.493
C 1.010 3.095 1.312
H 2.168 2.668 -0.422
H -1.429 1.785 1.663
C -2.076 -5.346 -2.984
N -2.916 -4.306 -2.745
C -0.091 0.095 1.688
C 1.170 -3.546 -3.130
C -0.638 1.386 2.303
H -1.102 1.144 3.260
S -1.683 -0.398 -0.414
H -0.707 3.255 4.290
H -0.716 -0.741 2.009
H -2.569 -6.303 -3.061
C -0.197 -3.923 -3.005
C -1.105 -2.899 -2.735
N -2.442 -3.098 -2.621
N 1.592 -2.318 -3.020
H 0.315 4.467 3.498

C[C@]1(NO)CCC[C@@H](SCc2nncc3ccnnc23)CC1, C15H21N5OS:

Harmonic vibrations (cm^-1): 17, 29, 46, 67, 79, 112, 132, 139, 170, 182, 197, 241, 254, 255, 266, 277, 289, 305, 324, 331, 358, 395, 415, 428, 433, 440, 446, 467, 497, 516, 538, 562, 586, 621, 690, 705, 730, 741, 760, 822, 832, 834, 845, 848, 860, 882, 898, 928, 933, 935, 946, 976, 987, 994, 998, 998, 1025, 1057, 1061, 1089, 1096, 1114, 1117, 1131, 1150, 1177, 1188, 1197, 1211, 1231, 1258, 1269, 1279, 1287, 1289, 1310, 1332, 1333, 1346, 1353, 1360, 1368, 1387, 1390, 1393, 1401, 1405, 1410, 1444, 1455, 1482, 1486, 1493, 1495, 1498, 1500, 1501, 1514, 1516, 1563, 1628, 1641, 3015, 3023, 3028, 3032, 3037, 3038, 3040, 3068, 3078, 3085, 3087, 3090, 3093, 3113, 3126, 3152, 3171, 3195, 3216, 3450, 3841
Zero-point energy: 224.1 kcal/mol
Entropy at 298.15 K (vibrations below 60 cm^-1 counted as 60): 604.3 J/(mol K)
Rotational constants (GHz): 0.509, 0.162, 0.142

43
C[C@]1(NO)CCC[C@@H](SCc2nncc3ccnnc23)CC1 C15H21N5OS
H 1.512 -0.119 -0.802
H 0.482 -1.065 1.213
H 2.134 1.104 2.560
C 0.607 -0.297 1.978
N -1.069 -1.673 -0.637
H -0.554 0.872 -0.461
H 4.735 -1.854 -0.462
C -4.062 -0.212 -3.143
C -1.764 -1.183 -2.789
C -3.025 -0.697 -2.340
H 4.688 0.539 1.969
H 1.745 2.528 0.667
H -6.063 0.563 -3.029
C -0.309 0.888 1.679
H 2.883 0.896 -1.158
C 4.191 0.889 1.064
C -5.209 0.174 -2.495
H 4.868 0.769 0.220
C 1.282 1.895 -0.096
C -2.188 -1.208 -0.134
C -2.295 -1.161 1.355
C 2.077 0.109 2.113
H -0.771 2.436 0.293
O 3.902 -1.433 -0.681
C -3.251 -0.726 -0.964
H -1.520 -1.184 -3.844
C 2.149 0.667 -0.386
H -3.302 -1.425 1.671
N -5.385 0.093 -1.151
S -2.067 0.513 2.022
H 2.411 -1.826 0.486
C 2.909 0.104 0.825
C -0.150 1.538 0.303
H 1.224 2.507 -0.997
N 3.278 -1.310 0.614
N -4.421 -0.346 -0.391
H -0.105 1.651 2.437
H 3.971 1.951 1.177
H -1.579 -1.851 1.792
N -0.852 -1.662 -1.991
H -3.968 -0.152 -4.219
H 2.580 -0.566 2.809
H 0.277 -0.735 2.922

C[C@]1(NO)CCCC[C@H]1S, C7H15NOS:

Harmonic vibrations (cm^-1): 94, 121, 179, 195, 215, 231, 296, 303, 307, 318, 346, 350, 410, 446, 484, 552, 577, 713, 768, 813, 848, 880, 900, 919, 933, 962, 995, 1008, 1033, 1060, 1083, 1106, 1150, 1182, 1186, 1224, 1257, 1277, 1307, 1322, 1356, 1358, 1374, 1384, 1394, 1396, 1405, 1479, 1485, 1488, 1493, 1502, 1505, 1512, 2711, 3017, 3026, 3036, 3042, 3045, 3055, 3078, 3086, 3091, 3097, 3110, 3135, 3468, 3835
Zero-point energy: 137.7 kcal/mol
Entropy at 298.15 K (vibrations below 60 cm^-1 counted as 60): 419.1 J/(mol K)
Rotational constants (GHz): 1.278, 1.118, 0.763

25
C[C@]1(NO)CCCC[C@H]1S C7H15NOS
H 2.390 -1.800 0.222
H -0.878 2.698 -0.158
N -0.511 0.565 1.485
H 0.576 0.785 3.019
H -1.433 0.991 1.513
C 0.075 2.190 -0.305
H -1.647 -2.053 -1.222
H 0.781 -2.059 -1.633
C -0.973 -0.059 -0.805
H 0.357 2.273 -1.356
C -0.982 -1.560 -0.512
C 1.378 0.086 0.010
H 0.824 2.703 0.295
O 0.273 1.405 2.353
H 0.396 -3.206 -0.361
H 1.748 0.247 -1.007
S -2.713 0.500 -0.727
C 1.379 -1.403 0.323
H 1.071 -1.557 1.359
H 2.048 0.627 0.680
C 0.423 -2.143 -0.602
H -0.635 0.094 -1.831
C -0.012 0.725 0.111
H -1.386 -1.727 0.489
H -2.551 1.676 -1.341

C[C@]1(NO)CN(CCOB(O)O)Cc2[nH]nnc21, C8H16BN5O4:

Harmonic vibrations (cm^-1): 28, 62, 82, 99, 106, 128, 141, 183, 203, 223, 244, 259, 269, 309, 316, 341, 392, 398, 404, 425, 432, 454, 477, 520, 528, 540, 564, 586, 668, 691, 703, 745, 752, 772, 794, 850, 877, 912, 941, 964, 981, 1005, 1016, 1023, 1030, 1045, 1048, 1050, 1083, 1134, 1158, 1170, 1186, 1208, 1217, 1230, 1249, 1278, 1308, 1320, 1327, 1340, 1347, 1372, 1383, 1389, 1410, 1418, 1422, 1432, 1465, 1489, 1493, 1495, 1504, 1508, 1524, 1530, 1540, 1645, 2922, 2946, 2966, 3026, 3050, 3074, 3083, 3091, 3118, 3129, 3144, 3453, 3665, 3741, 3833, 3892
Zero-point energy: 174.8 kcal/mol
Entropy at 298.15 K (vibrations below 60 cm^-1 counted as 60): 540.5 J/(mol K)
Rotational constants (GHz): 0.639, 0.298, 0.273

34
C[C@]1(NO)CN(CCOB(O)O)Cc2[nH]nnc21 C8H16BN5O4
C 1.510 2.368 0.473
H 1.869 3.225 1.043
N -3.235 -0.951 -1.273
H -0.205 2.326 1.782
H 2.523 0.096 -0.688
C -0.276 -2.624 1.746
C -2.190 -0.477 -0.568
H 0.649 -2.563 2.319
H -1.035 -0.069 2.050
H -3.971 -0.458 -1.746
H -0.352 -3.607 1.287
N -3.220 -2.302 -1.318
H 2.572 1.541 -3.683
H 0.759 -1.070 -0.986
O 2.055 -1.393 0.430
H 2.612 -2.165 0.302
O 1.737 2.647 -0.889
N -0.430 0.878 0.248
H -0.494 2.961 0.158
N 0.837 -1.776 -0.257
O 2.232 2.213 -3.091
H -1.117 -2.491 2.424
H -1.860 1.575 -1.097
H 0.708 0.003 1.758
H 2.067 1.488 0.808
N -2.180 -2.699 -0.648
C -1.524 -1.604 -0.171
O 2.598 0.465 -1.576
B 2.185 1.744 -1.808
H -2.495 1.319 0.539
C -0.289 -1.556 0.668
C -0.256 -0.146 1.276
C 0.025 2.182 0.717
C -1.809 0.920 -0.227